**Reaction enthalpies from bond strengths, computed (isolated molecules, 298.15 K, bond dissociation enthalpies in kcal/mol, ±0.5 kcal/mol)**

NCN1CCCO1 + ClCl → NCl + ClCN1CCCO1: ΔH 0.1 kcal/mol
  broken: N-C in NCN1CCCO1 84.7, Cl-Cl in ClCl 57.8
  formed: N-Cl in NCl 61.3, C-Cl in ClCN1CCCO1 81.1

C=CN1CC(N)CC1=O + OO → NO + C=CN1CC(O)CC1=O: ΔH -22.1 kcal/mol
  broken: N-C in C=CN1CC(N)CC1=O 84.6, O-O in OO 50.1
  formed: N-O in NO 63.6, C-O in C=CN1CC(O)CC1=O 93.2

COCCCCCN + Br → COCCC(Br)CCN + [H][H]: ΔH 9.4 kcal/mol
  broken: C-H in COCCCCCN 97.5, Br-H in Br 87.2
  formed: C-Br in COCCC(Br)CCN 71.2, H-H in [H][H] 104.1

ON1CCCO1 + ClCl → Cl + ON1CC(Cl)CO1: ΔH -28.3 kcal/mol
  broken: H-C in ON1CCCO1 99.5, Cl-Cl in ClCl 57.8
  formed: H-Cl in Cl 103.0, C-Cl in ON1CC(Cl)CO1 82.6

Fc1cccs1 + OO → O + Oc1ccc(F)s1: ΔH -60.6 kcal/mol
  broken: H-C in Fc1cccs1 118.0, O-O in OO 50.1
  formed: H-O in O 118.6, C-O in Oc1ccc(F)s1 110.1

COc1coc(O)n1 + Br → CBr + Oc1coc(O)n1: ΔH -6.1 kcal/mol
  broken: C-O in COc1coc(O)n1 56.0, Br-H in Br 87.2
  formed: C-Br in CBr 70.2, O-H in Oc1coc(O)n1 79.1